Electron affinities of radicals (computed, isolated molecules, 298.15 K, ±2 kJ/mol):

radical: anion | electron affinity (kJ/mol)
[O]N=Cc1cnsn1: [O-]N=Cc1cnsn1 | 227.7
CCCC(C)OC(=O)[CH]OC(C)=O: CCCC(C)OC(=O)[CH-]OC(C)=O | 179.7
[CH2]C(=O)OCC(=O)OC(C)CCC: [CH2-]C(=O)OCC(=O)OC(C)CCC | 190.8